## Enthalpies of homolysis (computed, gas phase, 298.15 K, some bonds left out, machine-learned potential, ±0.03 eV)

### NC(=O)CCC(N)=O

bond	radicals formed	enthalpy of homolysis (eV)
N-H	[NH]C(=O)CCC(N)=O + [H] (hydrogen atom)	4.895
C-N	[NH2] (amino radical) + NC(=O)CC[C]=O	4.363
C-H	NC(=O)[CH]CC(N)=O + [H] (hydrogen atom)	4.051
C-C	N[C]=O + [CH2]CC(N)=O	3.902
C-C	[CH2]C(N)=O + [CH2]C(N)=O	3.721

### NCC(=O)CCC(=O)Cl

bond	radicals formed	enthalpy of homolysis (eV)
N-H	[NH]CC(=O)CCC(=O)Cl + [H] (hydrogen atom)	4.365
C-H	NCC(=O)C[CH]C(=O)Cl + [H] (hydrogen atom)	4.112
C-H	NCC(=O)[CH]CC(=O)Cl + [H] (hydrogen atom)	4.095
C-C	[CH2]CC(=O)CN + O=[C]Cl	3.825
C-Cl	NCC(=O)CC[C]=O + [Cl] (chlorine atom)	3.686
C-C	NC[C]=O + [CH2]CC(=O)Cl	3.680
C-C	[CH2]C(=O)CN + [CH2]C(=O)Cl	3.526
C-N	[NH2] (amino radical) + [CH2]C(=O)CCC(=O)Cl	3.509
C-C	[CH2]N + O=[C]CCC(=O)Cl	3.433
C-H	N[CH]C(=O)CCC(=O)Cl + [H] (hydrogen atom)	3.336

### Nc1ccc(C(=O)CCC(=O)F)cc1

bond	radicals formed	enthalpy of homolysis (eV)
C-F	Nc1ccc(C(=O)CC[C]=O)cc1 + [F] (fluorine atom)	5.301
C-H	Nc1[c]cc(C(=O)CCC(=O)F)cc1 + [H] (hydrogen atom)	4.916
C-H	Nc1c[c]c(C(=O)CCC(=O)F)cc1 + [H] (hydrogen atom)	4.842
C-N	[NH2] (amino radical) + O=C(F)CCC(=O)c1cc[c]cc1	4.607
C-C	Nc1cc[c]cc1 + O=[C]CCC(=O)F	4.454
C-C	[CH2]CC(=O)c1ccc(N)cc1 + O=[C]F	4.248
C-H	Nc1ccc(C(=O)C[CH]C(=O)F)cc1 + [H] (hydrogen atom)	4.105
C-H	Nc1ccc(C(=O)[CH]CC(=O)F)cc1 + [H] (hydrogen atom)	4.073
N-H	[NH]c1ccc(C(=O)CCC(=O)F)cc1 + [H] (hydrogen atom)	4.014
C-C	Nc1ccc([C]=O)cc1 + [CH2]CC(=O)F	3.685
C-C	[CH2]C(=O)c1ccc(N)cc1 + [CH2]C(=O)F	3.566

### O=C(Br)CCC(=O)c1ccc(C(F)(F)F)cc1

bond	radicals formed	enthalpy of homolysis (eV)
C-F	O=C(Br)CCC(=O)c1ccc([C](F)F)cc1 + [F] (fluorine atom)	5.066
C-H	O=C(Br)CCC(=O)c1c[c]c(C(F)(F)F)cc1 + [H] (hydrogen atom)	4.957
C-H	O=C(Br)CCC(=O)c1[c]cc(C(F)(F)F)cc1 + [H] (hydrogen atom)	4.871
C-C	O=C(Br)CCC(=O)c1cc[c]cc1 + F[C](F)F	4.753
C-C	O=[C]CCC(=O)Br + FC(F)(F)c1cc[c]cc1	4.294
C-H	O=C(Br)[CH]CC(=O)c1ccc(C(F)(F)F)cc1 + [H] (hydrogen atom)	4.091
C-H	O=C(Br)C[CH]C(=O)c1ccc(C(F)(F)F)cc1 + [H] (hydrogen atom)	4.072
C-C	[CH2]CC(=O)Br + O=[C]c1ccc(C(F)(F)F)cc1	3.717
C-C	[CH2]C(=O)Br + [CH2]C(=O)c1ccc(C(F)(F)F)cc1	3.508
C-Br	O=[C]CCC(=O)c1ccc(C(F)(F)F)cc1 + [Br] (bromine atom)	3.037

### O=C(CCC(=O)C(F)F)c1ccc(Cl)cc1

bond	radicals formed	enthalpy of homolysis (eV)
C-H	O=C(CCC(=O)C(F)F)c1c[c]c(Cl)cc1 + [H] (hydrogen atom)	4.969
C-H	O=C(CCC(=O)C(F)F)c1[c]cc(Cl)cc1 + [H] (hydrogen atom)	4.868
C-F	O=C([CH]F)CCC(=O)c1ccc(Cl)cc1 + [F] (fluorine atom)	4.678
C-C	O=[C]CCC(=O)C(F)F + Clc1cc[c]cc1	4.333
C-Cl	O=C(CCC(=O)C(F)F)c1cc[c]cc1 + [Cl] (chlorine atom)	4.203
C-H	O=C(CCC(=O)c1ccc(Cl)cc1)[C](F)F + [H] (hydrogen atom)	4.073
C-H	O=C([CH]CC(=O)C(F)F)c1ccc(Cl)cc1 + [H] (hydrogen atom)	4.064
C-H	O=C(C[CH]C(=O)C(F)F)c1ccc(Cl)cc1 + [H] (hydrogen atom)	4.011
C-C	[CH2]CC(=O)c1ccc(Cl)cc1 + O=[C]C(F)F	3.850
C-C	O=[C]c1ccc(Cl)cc1 + [CH2]CC(=O)C(F)F	3.713
C-C	O=[C]CCC(=O)c1ccc(Cl)cc1 + F[CH]F	3.611
C-C	[CH2]C(=O)c1ccc(Cl)cc1 + [CH2]C(=O)C(F)F	3.441

### O=C(CCC(=O)[N+](=O)[O-])c1ccc(Cl)cc1

bond	radicals formed	enthalpy of homolysis (eV)
C-H	O=C(CCC(=O)[N+](=O)[O-])c1c[c]c(Cl)cc1 + [H] (hydrogen atom)	4.977
C-H	O=C(CCC(=O)[N+](=O)[O-])c1[c]cc(Cl)cc1 + [H] (hydrogen atom)	4.858
C-C	O=[C]CCC(=O)[N+](=O)[O-] + Clc1cc[c]cc1	4.370
C-Cl	O=C(CCC(=O)[N+](=O)[O-])c1cc[c]cc1 + [Cl] (chlorine atom)	4.200
C-H	O=C([CH]CC(=O)[N+](=O)[O-])c1ccc(Cl)cc1 + [H] (hydrogen atom)	4.054
C-H	O=C(C[CH]C(=O)[N+](=O)[O-])c1ccc(Cl)cc1 + [H] (hydrogen atom)	4.039
C-C	O=[C]c1ccc(Cl)cc1 + [CH2]CC(=O)[N+](=O)[O-]	3.722
C-C	[CH2]C(=O)c1ccc(Cl)cc1 + [CH2]C(=O)[N+](=O)[O-]	3.470
C-N	O=[C]CCC(=O)c1ccc(Cl)cc1 + O=[N+][O-]	2.260

### O=C(CCC(=O)c1ccncc1)c1ccccc1

bond	radicals formed	enthalpy of homolysis (eV)
C-H	O=C(CCC(=O)c1ccncc1)c1c[c]ccc1 + [H] (hydrogen atom)	4.897
C-H	O=C(CCC(=O)c1ccncc1)c1cc[c]cc1 + [H] (hydrogen atom)	4.892
C-H	O=C(CCC(=O)c1ccccc1)c1[c]cncc1 + [H] (hydrogen atom)	4.868
C-H	O=C(CCC(=O)c1ccncc1)c1[c]cccc1 + [H] (hydrogen atom)	4.842
C-H	O=C(CCC(=O)c1ccccc1)c1c[c]ncc1 + [H] (hydrogen atom)	4.658
C-C	O=[C]CCC(=O)c1ccncc1 + [c]1ccccc1 (phenyl radical)	4.305
C-C	O=[C]CCC(=O)c1ccccc1 + [c]1ccncc1	4.211
C-H	O=C([CH]CC(=O)c1ccncc1)c1ccccc1 + [H] (hydrogen atom)	4.026
C-H	O=C([CH]CC(=O)c1ccccc1)c1ccncc1 + [H] (hydrogen atom)	4.010
C-C	[CH2]CC(=O)c1ccccc1 + O=[C]c1ccncc1	3.764
C-C	O=[C]c1ccccc1 + [CH2]CC(=O)c1ccncc1	3.716
C-C	[CH2]C(=O)c1ccccc1 + [CH2]C(=O)c1ccncc1	3.482

### O=C(CCO)CCC(=O)C(=O)O

bond	radicals formed	enthalpy of homolysis (eV)
C-O	O=[C]C(=O)CCC(=O)CCO + [OH] (hydroxyl radical)	4.688
O-H	[O]CCC(=O)CCC(=O)C(=O)O + [H] (hydrogen atom)	4.678
C-O	[CH2]CC(=O)CCC(=O)C(=O)O + [OH] (hydroxyl radical)	4.162
C-H	O=C(C[CH]O)CCC(=O)C(=O)O + [H] (hydrogen atom)	4.108
C-H	O=C([CH]CO)CCC(=O)C(=O)O + [H] (hydrogen atom)	4.084
C-H	O=C([CH]CC(=O)C(=O)O)CCO + [H] (hydrogen atom)	4.020
C-H	O=C(C[CH]C(=O)C(=O)O)CCO + [H] (hydrogen atom)	4.012
C-C	[CH2]CC(=O)CCO + O=[C]C(=O)O	3.872
C-C	O=[C]CCC(=O)C(=O)O + [CH2]CO	3.811
C-C	O=[C]CCO + [CH2]CC(=O)C(=O)O	3.732
C-C	[CH2]C(=O)CCC(=O)C(=O)O + [CH2]O	3.608
C-C	O=[C]CCC(=O)CCO + O=[C]O	3.555
C-C	[CH2]C(=O)CCO + [CH2]C(=O)C(=O)O	3.388